Computed bond dissociation enthalpy by substituent (isolated molecules, 298.15 K, ±0.02 eV):

| substituent | molecule | product | bond dissociation enthalpy (eV) |
| --- | --- | --- | --- |
| methylsulfonyl | CCc1cc2cccc(S(C)(=O)=O)c2[nH]1 | CCc1[c]c2cccc(S(C)(=O)=O)c2[nH]1 + [H] | 5.202 |
| methylthio | CCc1cc2cccc(SC)c2[nH]1 | CCc1[c]c2cccc(SC)c2[nH]1 + [H] | 5.183 |
| ethyl | CCc1cc2cccc(CC)c2[nH]1 | CCc1[c]c2cccc(CC)c2[nH]1 + [H] | 5.183 |
| hydroxymethyl | CCc1cc2cccc(CO)c2[nH]1 | CCc1[c]c2cccc(CO)c2[nH]1 + [H] | 5.185 |
| methyl | CCc1cc2cccc(C)c2[nH]1 | CCc1[c]c2cccc(C)c2[nH]1 + [H] | 5.187 |
| carbamoyl | CCc1cc2cccc(C(N)=O)c2[nH]1 | CCc1[c]c2cccc(C(N)=O)c2[nH]1 + [H] | 5.197 |
| bromo | CCc1cc2cccc(Br)c2[nH]1 | CCc1[c]c2cccc(Br)c2[nH]1 + [H] | 5.198 |
| acetyl | CCc1cc2cccc(C(C)=O)c2[nH]1 | CCc1[c]c2cccc(C(C)=O)c2[nH]1 + [H] | 5.197 |

| substituent | molecule | product | bond dissociation enthalpy (eV) |
| --- | --- | --- | --- |
| chloro | O=NC(CCl)c1ccco1 | O=N[C](CCl)c1ccco1 + [H] | 2.914 |
| trimethylsilyl | C[Si](C)(C)CC(N=O)c1ccco1 | C[Si](C)(C)C[C](N=O)c1ccco1 + [H] | 2.777 |
| mercapto | O=NC(CS)c1ccco1 | O=N[C](CS)c1ccco1 + [H] | 2.807 |
| methoxy | COCC(N=O)c1ccco1 | COC[C](N=O)c1ccco1 + [H] | 2.907 |
| H | CC(N=O)c1ccco1 | C[C](N=O)c1ccco1 + [H] | 2.847 |
| 4-aminophenyl | Nc1ccc(CC(N=O)c2ccco2)cc1 | Nc1ccc(C[C](N=O)c2ccco2)cc1 + [H] | 2.866 |

| substituent | molecule | product | bond dissociation enthalpy (eV) |
| --- | --- | --- | --- |
| dimethylamino | CSC1CC(=O)N(N(C)C)C1 | CSC1[CH]C(=O)N(N(C)C)C1 + [H] | 4.075 |
| H | CSC1CNC(=O)C1 | CSC1[CH]C(=O)NC1 + [H] | 4.096 |
| fluoro | CSC1CC(=O)N(F)C1 | CSC1[CH]C(=O)N(F)C1 + [H] | 4.069 |
| cyano | CSC1CC(=O)N(C#N)C1 | CSC1[CH]C(=O)N(C#N)C1 + [H] | 4.058 |
| benzyl | CSC1CC(=O)N(Cc2ccccc2)C1 | CSC1[CH]C(=O)N(Cc2ccccc2)C1 + [H] | 4.068 |
| tert-butyl | CSC1CC(=O)N(C(C)(C)C)C1 | CSC1[CH]C(=O)N(C(C)(C)C)C1 + [H] | 4.062 |
| bromo | CSC1CC(=O)N(Br)C1 | CSC1[CH]C(=O)N(Br)C1 + [H] | 4.082 |
| methoxy | CON1CC(SC)CC1=O | CON1CC(SC)[CH]C1=O + [H] | 4.070 |